## Calculated reaction enthalpies from bond strengths (gas phase, 298.15 K, bond dissociation enthalpies in kJ/mol, machine-learned potential, ±3 kJ/mol)

COC(=O)c1cc(C(C)(C)C)no1 + ClCl -> COC(=O)c1cc(Cl)no1 + CC(C)(C)Cl: ΔH -77 kJ/mol
  broken: C-C in COC(=O)c1cc(C(C)(C)C)no1 448, Cl-Cl in ClCl 242
  formed: C-Cl in COC(=O)c1cc(Cl)no1 410, C-Cl in CC(C)(C)Cl 357

COC(=O)c1cc(C(C)C)on1 + N -> CN + CC(C)c1cc(C(=O)O)no1: ΔH 6 kJ/mol
  broken: C-O in COC(=O)c1cc(C(C)C)on1 374, N-H in N 449
  formed: C-N in CN 352, O-H in CC(C)c1cc(C(=O)O)no1 465

COC(=O)c1cc(Cc2ccccc2)on1 + [H][H] -> c1ccccc1 + COC(=O)c1cc(C)on1: ΔH -37 kJ/mol
  broken: C-C in COC(=O)c1cc(Cc2ccccc2)on1 377, H-H in [H][H] 435
  formed: C-H in c1ccccc1 471, C-H in COC(=O)c1cc(C)on1 378